Conformers (computed, isolated molecules, atoms numbered as in the SMILES, hydrogens last, from a machine-learned potential, ±0.004 eV):

**C1=C(Cc2ccccc2)[C@@H]1c1cccs1**

conformer: shape, ΔE (eV)
1: C1-C2-C3-C4 -114°; C2-C3-C4-C5 105°; C2-C10-C11-C12 140°, 0.000
2: C1-C2-C3-C4 -112°; C2-C3-C4-C5 102°; C2-C10-C11-C12 -41°, 0.021
3: C1-C2-C3-C4 -136°; C2-C3-C4-C5 -98°; C2-C10-C11-C12 131°, 0.042
4: C1-C2-C3-C4 -134°; C2-C3-C4-C5 -103°; C2-C10-C11-C12 119°, 0.046

**C[Si](C)(C)[C@@H]1CSC[C@@H]2CN(C(N)=O)S[C@@]21OC(F)(F)F**

1: C1-Si2-C5-C6 164°; C10-N11-C12-N13 165°; N11-C12-N13-H39 -28°; S15-C16-O17-C18 39°; C16-O17-C18-F19 45°, 0.000
2: C1-Si2-C5-C6 56°; C10-N11-C12-N13 -158°; N11-C12-N13-H39 -165°; S15-C16-O17-C18 159°; C16-O17-C18-F19 -82°, 0.065
3: C1-Si2-C5-C6 156°; C10-N11-C12-N13 18°; N11-C12-N13-H39 166°; S15-C16-O17-C18 -173°; C16-O17-C18-F19 -169°; Si2 on C5 equatorial; C10 on C9 equatorial; S15 on C16 axial; O17 on C16 equatorial, 0.138
4: C1-Si2-C5-C6 81°; C10-N11-C12-N13 -19°; N11-C12-N13-H39 -164°; S15-C16-O17-C18 -3°; C16-O17-C18-F19 -60°; Si2 on C5 equatorial; C10 on C9 equatorial; S15 on C16 axial; O17 on C16 equatorial, 0.170

**C[Si](C)(C)[C@@H]1CSC[C@@H]2CN(C(N)=O)S[C@]21OC(F)(F)F**

1: C1-Si2-C5-C6 170°; C10-N11-C12-N13 -164°; N11-C12-N13-H39 33°; S15-C16-O17-C18 20°; C16-O17-C18-F19 169°; Si2 on C5 equatorial; C10 on C9 equatorial; S15 on C16 equatorial; O17 on C16 axial, 0.000
2: C1-Si2-C5-C6 -73°; C10-N11-C12-N13 -162°; N11-C12-N13-H39 27°; S15-C16-O17-C18 73°; C16-O17-C18-F19 97°; Si2 on C5 equatorial; C10 on C9 equatorial; S15 on C16 equatorial; O17 on C16 axial, 0.060
3: C1-Si2-C5-C6 44°; C10-N11-C12-N13 14°; N11-C12-N13-H39 -171°; S15-C16-O17-C18 11°; C16-O17-C18-F19 -66°; Si2 on C5 equatorial; C10 on C9 equatorial; S15 on C16 equatorial; O17 on C16 axial, 0.095

**C[Si](C)(C)[C@@H]1CSC[C@H]2CN(C(N)=O)S[C@]21OC(F)(F)F**

1: C1-Si2-C5-C6 171°; C10-N11-C12-N13 -161°; N11-C12-N13-H39 26°; S15-C16-O17-C18 -135°; C16-O17-C18-F19 -173°, 0.000
2: C1-Si2-C5-C6 -78°; C10-N11-C12-N13 -172°; N11-C12-N13-H39 29°; S15-C16-O17-C18 -52°; C16-O17-C18-F19 -48°, 0.000
3: C1-Si2-C5-C6 -26°; C10-N11-C12-N13 -162°; N11-C12-N13-H39 33°; S15-C16-O17-C18 -71°; C16-O17-C18-F19 173°, 0.060
4: C1-Si2-C5-C6 -75°; C10-N11-C12-N13 19°; N11-C12-N13-H39 26°; S15-C16-O17-C18 -69°; C16-O17-C18-F19 169°, 0.180
5: C1-Si2-C5-C6 -76°; C10-N11-C12-N13 -9°; N11-C12-N13-H39 -168°; S15-C16-O17-C18 -69°; C16-O17-C18-F19 168°, 0.186